## Calculated reaction thermochemistry (gas phase, 298.15 K, ±3 kJ/mol)

| reaction | type | heat of reaction (kJ/mol) |
| --- | --- | --- |
| CS(=O)CO[SiH2]CCO + ClCl (chlorine) → CS(=O)C(Cl)O[SiH2]CCO + Cl (hydrogen chloride) | chlorination of a saturated carbon | -131.0 |
| CS(=O)CO[SiH2]c1ccccc1 + ClCl (chlorine) → O=S(CCl)CO[SiH2]c1ccccc1 + Cl (hydrogen chloride) | chlorination of a saturated carbon | -110.2 |